# Conformers of N[C@H]1Cc2cncc(S(=O)(=O)[C@@]34CCNC[C@H]3NCC4)c21, computed (isolated molecules, atoms numbered as in the SMILES, hydrogens last, ±0.004 eV)

| conformer | shape | energy above the lowest (eV) |
| --- | --- | --- |
| 1 | H22-N1-C2-C3 -166°; C7-C8-S9-O10 151°; C8-S9-C12-C13 168°; S9 on C12 axial; C20 on C12 equatorial; N18 on C17 equatorial | 0.000 |
| 2 | H22-N1-C2-C3 67°; C7-C8-S9-O10 -34°; C8-S9-C12-C13 163°; S9 on C12 axial; C20 on C12 equatorial; N18 on C17 equatorial | 0.046 |
| 3 | H22-N1-C2-C3 85°; C7-C8-S9-O10 22°; C8-S9-C12-C13 169°; S9 on C12 axial; C20 on C12 equatorial; N18 on C17 equatorial; hydrogen bond N1-H···O11 2.23 Å | 0.068 |
| 4 | H22-N1-C2-C3 -168°; C7-C8-S9-O10 154°; C8-S9-C12-C13 172°; S9 on C12 axial; C20 on C12 equatorial; N18 on C17 equatorial | 0.098 |
| 5 | H22-N1-C2-C3 -176°; C7-C8-S9-O10 -49°; C8-S9-C12-C13 42°; S9 on C12 axial; C20 on C12 equatorial; N18 on C17 equatorial | 0.123 |